Molecules relaxed and distorted, calculated positions (Å). Atoms in the order of the SMILES, hydrogens last

**C[Si](C)(C)CSCCC#N**

10.862 eV higher:
25
positions
C -2.547 0.184 -0.528
Si -1.452 -1.122 0.058
C -1.221 -2.346 -1.181
C -1.872 -1.576 1.705
C 0.332 -0.050 0.393
S 0.950 0.587 -1.303
C 2.330 1.169 -0.918
C 2.329 2.727 0.070
C 3.720 2.825 0.402
N 4.889 3.267 0.665
H -2.369 0.500 -1.370
H -2.726 0.989 0.251
H -3.602 -0.480 -0.454
H -0.840 -1.970 -2.137
H -0.588 -2.998 -0.985
H -2.134 -2.940 -1.251
H -1.763 -0.933 2.570
H -0.868 -2.534 2.076
H -2.682 -2.307 1.738
H 0.229 0.676 0.894
H 0.951 -0.766 0.569
H 2.974 1.379 -1.716
H 2.961 0.376 -0.427
H 1.861 2.268 1.100
H 1.757 3.122 -0.331

Relaxed:
25
positions
C -2.692 0.176 -0.409
Si -1.375 -1.045 0.090
C -1.191 -2.379 -1.198
C -1.775 -1.792 1.754
C 0.273 -0.137 0.275
S 0.769 0.627 -1.278
C 2.407 1.248 -0.852
C 2.352 2.460 0.077
C 3.695 2.921 0.430
N 4.770 3.256 0.694
H -2.454 0.643 -1.366
H -2.797 0.970 0.332
H -3.660 -0.318 -0.507
H -0.943 -1.955 -2.171
H -0.397 -3.076 -0.927
H -2.115 -2.950 -1.303
H -1.854 -1.025 2.526
H -1.008 -2.502 2.064
H -2.726 -2.325 1.718
H 0.174 0.615 1.062
H 1.037 -0.856 0.581
H 2.885 1.519 -1.793
H 2.989 0.445 -0.401
H 1.827 2.208 0.998
H 1.810 3.274 -0.400

**O/C(=C\Cl)Cc1ccncc1**

8.381 eV higher:
19
positions
O -2.633 -0.979 -2.040
C -1.712 -0.396 -0.857
C -2.141 0.366 0.055
Cl -3.804 0.846 0.281
C -0.177 -0.671 -1.330
C 0.611 -0.191 -0.257
C 1.157 -0.986 0.951
C 1.823 -0.612 1.983
N 2.339 0.615 1.883
C 2.022 1.563 0.524
C 1.282 0.976 -0.174
H -3.351 -0.483 -1.795
H -1.478 0.612 0.832
H -0.020 -0.107 -2.129
H -0.461 -1.772 -1.335
H 0.581 -2.116 1.133
H 1.980 -1.081 2.768
H 2.647 2.557 0.618
H 1.179 1.669 -1.142

Relaxed:
19
positions
O -2.546 -0.780 -1.937
C -1.726 -0.323 -0.963
C -2.147 0.376 0.094
Cl -3.828 0.744 0.275
C -0.300 -0.700 -1.225
C 0.667 -0.214 -0.185
C 0.980 -0.986 0.929
C 1.873 -0.488 1.870
N 2.462 0.707 1.775
C 2.154 1.444 0.705
C 1.273 1.034 -0.288
H -3.449 -0.514 -1.723
H -1.499 0.743 0.869
H -0.030 -0.304 -2.205
H -0.256 -1.789 -1.303
H 0.537 -1.963 1.066
H 2.131 -1.076 2.740
H 2.638 2.409 0.637
H 1.068 1.678 -1.132

**CC(=O)c1ccc(C(F)F)s1**

0.277 eV higher:
17
positions
C -1.488 -1.587 -2.329
C -1.769 -0.566 -1.272
O -2.865 -0.070 -1.098
C -0.653 -0.171 -0.393
C 0.654 -0.589 -0.407
C 1.484 0.046 0.566
C 0.732 0.979 1.324
C 1.248 1.794 2.399
F 1.135 3.126 2.112
F 0.568 1.560 3.579
S -0.874 1.068 0.810
H -1.143 -2.525 -1.799
H -2.355 -1.816 -2.845
H -0.714 -1.246 -2.977
H 1.048 -1.351 -1.065
H 2.512 -0.157 0.768
H 2.358 1.621 2.594

Relaxed:
17
positions
C -1.470 -1.617 -2.298
C -1.745 -0.569 -1.254
O -2.842 -0.068 -1.108
C -0.619 -0.157 -0.393
C 0.681 -0.602 -0.393
C 1.466 0.042 0.592
C 0.742 0.956 1.309
C 1.271 1.800 2.412
F 1.109 3.121 2.136
F 0.601 1.565 3.570
S -0.891 1.046 0.803
H -1.129 -2.539 -1.828
H -2.381 -1.804 -2.856
H -0.686 -1.278 -2.975
H 1.050 -1.358 -1.069
H 2.514 -0.153 0.766
H 2.330 1.615 2.586

**C[C@@H](CCF)N=O**

Relaxed:
15
positions
C 0.977 -1.559 -0.616
C 0.601 -0.156 -0.170
C -0.894 -0.023 0.085
C -1.326 1.397 0.360
F -1.122 2.169 -0.778
N 1.279 0.069 1.136
O 2.079 0.974 1.123
H 2.051 -1.645 -0.772
H 0.674 -2.290 0.132
H 0.474 -1.792 -1.553
H 0.952 0.600 -0.874
H -1.166 -0.647 0.939
H -1.438 -0.395 -0.783
H -2.386 1.446 0.602
H -0.754 1.851 1.168

0.364 eV higher:
15
positions
C 0.977 -1.559 -0.616
C 0.601 -0.156 -0.170
C -0.894 -0.023 0.085
C -1.326 1.397 0.360
F -1.122 2.169 -0.778
N 1.279 0.069 1.136
O 2.079 0.974 1.123
H 2.051 -1.645 -0.772
H 0.674 -2.290 0.132
H 0.474 -1.792 -1.553
H 0.952 0.600 -0.874
H -1.134 -0.572 0.837
H -1.438 -0.395 -0.783
H -2.386 1.446 0.602
H -0.754 1.851 1.168